Vibrations, computed (gas phase, harmonic)

**COC(=O)CC(=N)c1ccc(OC)cc1, C11H13NO3**

Vibrational wavenumbers, cm⁻¹: 17, 34, 62, 74, 100, 129, 149, 161, 191, 243, 282, 286, 317, 346, 402, 424, 442, 505, 522, 528, 603, 627, 644, 709, 726, 790, 827, 832, 849, 867, 899, 968, 975, 991, 1025, 1042, 1070, 1083, 1136, 1182, 1186, 1187, 1191, 1210, 1216, 1220, 1297, 1301, 1320, 1334, 1342, 1408, 1452, 1471, 1479, 1481, 1497, 1507, 1507, 1517, 1559, 1620, 1657, 1673, 1795, 3025, 3067, 3069, 3095, 3131, 3150, 3160, 3185, 3195, 3207, 3211, 3223, 3471
Zero-point energy: 596.2 kJ/mol
Entropy at 298.15 K (vibrations below 60 cm^-1 counted as 60): 508.1 J/(mol K)
Rotational constants (GHz): 1.103, 0.319, 0.288

**SCCCc1cccs1, C7H10S2**

Vibrational wavenumbers, cm⁻¹: 32, 44, 111, 153, 204, 252, 310, 347, 448, 508, 567, 612, 651, 676, 707, 759, 775, 833, 859, 867, 889, 916, 994, 1026, 1059, 1096, 1103, 1143, 1196, 1218, 1269, 1303, 1325, 1363, 1386, 1399, 1473, 1481, 1484, 1490, 1580, 2699, 3025, 3051, 3064, 3075, 3104, 3122, 3206, 3223, 3255
Zero-point energy: 399.2 kJ/mol
Entropy at 298.15 K (vibrations below 60 cm^-1 counted as 60): 409.2 J/(mol K)
Rotational constants (GHz): 2.292, 0.693, 0.600

**CSc1cccc(Cc2ccccc2)n1, C13H13NS**

Vibrational wavenumbers, cm⁻¹: 13, 30, 49, 71, 148, 157, 174, 194, 245, 280, 340, 387, 410, 434, 444, 476, 538, 574, 629, 653, 690, 709, 747, 748, 772, 790, 844, 855, 888, 903, 937, 943, 984, 985, 990, 1001, 1003, 1005, 1019, 1050, 1094, 1107, 1154, 1171, 1173, 1198, 1200, 1229, 1250, 1287, 1332, 1347, 1356, 1364, 1446, 1463, 1470, 1482, 1483, 1489, 1532, 1610, 1629, 1634, 1653, 3053, 3058, 3106, 3157, 3159, 3167, 3177, 3187, 3187, 3195, 3200, 3206, 3209
Zero-point energy: 594.1 kJ/mol
Entropy at 298.15 K (vibrations below 60 cm^-1 counted as 60): 487.3 J/(mol K)
Rotational constants (GHz): 0.851, 0.359, 0.282

**C#CCCC(=O)/N=C\C1CCC1, C10H13NO**

Vibrational wavenumbers, cm⁻¹: 18, 27, 34, 81, 106, 144, 167, 194, 261, 324, 339, 381, 445, 472, 574, 612, 638, 653, 655, 673, 782, 791, 825, 858, 913, 924, 943, 970, 977, 989, 1020, 1050, 1059, 1101, 1156, 1192, 1210, 1218, 1249, 1255, 1256, 1260, 1275, 1283, 1358, 1364, 1390, 1431, 1468, 1475, 1483, 1492, 1517, 1713, 1759, 2175, 3054, 3054, 3061, 3065, 3073, 3082, 3092, 3104, 3115, 3120, 3131, 3142, 3462
Zero-point energy: 547.5 kJ/mol
Entropy at 298.15 K (vibrations below 60 cm^-1 counted as 60): 466.9 J/(mol K)
Rotational constants (GHz): 1.368, 0.622, 0.502

**CN(C)C/C=C/C(=O)Cc1ccccc1, C13H17NO**

Vibrational wavenumbers, cm⁻¹: 16, 35, 43, 69, 88, 97, 147, 185, 225, 258, 276, 292, 309, 336, 378, 411, 413, 451, 470, 517, 544, 576, 628, 687, 714, 750, 795, 840, 862, 863, 899, 932, 959, 990, 991, 1007, 1016, 1019, 1051, 1058, 1071, 1099, 1118, 1130, 1156, 1173, 1183, 1202, 1211, 1220, 1256, 1291, 1298, 1309, 1318, 1329, 1340, 1368, 1394, 1444, 1471, 1481, 1488, 1489, 1491, 1504, 1506, 1518, 1533, 1632, 1652, 1696, 1730, 2929, 2939, 2945, 3044, 3062, 3077, 3080, 3117, 3125, 3127, 3168, 3169, 3175, 3175, 3187, 3197, 3208
Zero-point energy: 717.9 kJ/mol
Entropy at 298.15 K (vibrations below 60 cm^-1 counted as 60): 515.6 J/(mol K)
Rotational constants (GHz): 0.711, 0.437, 0.310